Enthalpies of isomers (calculated, gas phase, 298.15 K, ±0.7 kcal/mol):

C12H9N3S2:

| isomer | ΔH relative to the lowest isomer listed (kcal/mol) |
| --- | --- |
| c1cnc2c(SCc3ncsn3)cccc2c1 | 0.0 |
| N#Cc1ccc(NC(=S)Nc2cccs2)cc1 | 9.1 |

C13H17NSi:

| isomer | ΔH relative to the lowest isomer listed (kcal/mol) |
| --- | --- |
| C[Si](C)(C)/C=C/Cc1ccc(C#N)cc1 | 0.0 |
| C[Si](C)(C)[C@H]1C[C@@H]1c1ccc(C#N)cc1 | 4.6 |
| N#Cc1ccc([C@@H]2CC[C@@H]([SiH3])CC2)cc1 | 12.4 |

C13H25FSi:

| isomer | ΔH relative to the lowest isomer listed (kcal/mol) |
| --- | --- |
| C[Si](C)(CF)[C@H]1CC[C@H]2CCCCC[C@@H]21 | 0.0 |
| C=C[C@@H]1[C@@H](C(C)(C)C)C[C@H]1[Si](C)(C)CF | 27.2 |